Computed bonds broken and formed (gas phase, 298.15 K, bond dissociation enthalpies in kJ/mol, from a machine-learned potential, ±1.8 kJ/mol)

N=CCC(=O)O + methane, C -> methanol, CO + N=CCC=O: ΔH 140.9 kJ/mol
  broken: O-C in N=CCC(=O)O 460.8, C-H in methane, C 438.0
  formed: O-C in methanol, CO 384.1, C-H in N=CCC=O 373.8